Relaxed molecules: calculated positions (Å); atoms in the order of the SMILES, hydrogens last

Positions:
C1 -0.641 1.052 -2.549
C2 -1.055 0.393 -1.269
O3 -1.683 -0.641 -1.230
C4 -0.666 1.114 0.012
C5 -0.542 0.208 1.206
O6 -1.008 0.482 2.290
C7 0.233 -1.104 1.082
O8 0.330 -1.720 2.336
C9 1.620 -0.857 0.491
O10 1.777 -0.372 -0.597
O11 2.622 -1.223 1.282
H12 -1.106 0.556 -3.394
H13 -0.907 2.110 -2.536
H14 0.445 0.985 -2.626
H15 -1.425 1.864 0.236
H16 0.285 1.628 -0.132
H17 -0.309 -1.730 0.370
H18 -0.184 -1.161 2.940
H19 2.215 -1.584 2.088

Bonds of each atom but hydrogen, with their lengths:
C1: C2 1.498, H12 1.085, H13 1.091, H14 1.091
C2: C1 1.498, O3 1.210, C4 1.521
O3: C2 1.210
C4: C2 1.521, C5 1.504, H15 1.090, H16 1.091
C5: C4 1.504, O6 1.211, C7 1.529
O6: C5 1.211
C7: C5 1.529, O8 1.400, C9 1.528, H17 1.092
O8: C7 1.400, H18 0.970
C9: C7 1.528, O10 1.202, O11 1.328
O10: C9 1.202
O11: C9 1.328, H19 0.972

Double bonds: C2=O3, C5=O6, C9=O10

C7 [C@H]: H17, O8, C9 anticlockwise seen from C5

SMILES: CC(=O)CC(=O)[C@H](O)C(=O)O


Positions:
C1 2.386 0.667 -1.638
C2 1.376 -0.118 -0.856
O3 1.657 -0.829 0.080
C4 -0.067 -0.016 -1.350
C5 -0.289 -1.208 -2.278
O6 0.113 -1.336 -3.397
O7 -1.007 -2.153 -1.638
C8 -1.283 -1.759 -0.281
C9 -1.133 -0.239 -0.275
C10 -0.844 0.339 1.059
C11 -0.891 -0.137 2.326
C12 -0.512 0.952 3.179
C13 -0.266 2.000 2.362
O14 -0.466 1.648 1.059
H15 2.171 1.731 -1.539
H16 3.387 0.452 -1.279
H17 2.295 0.411 -2.695
H18 -0.203 0.901 -1.918
H19 -2.288 -2.094 -0.043
H20 -0.555 -2.232 0.373
H21 -2.060 0.198 -0.658
H22 -1.142 -1.140 2.624
H23 -0.429 0.948 4.250
H24 0.048 3.014 2.530

Bonds of each atom but hydrogen, with their lengths:
C1: C2 1.499, H15 1.090, H16 1.085, H17 1.091
C2: C1 1.499, O3 1.209, C4 1.529
O3: C2 1.209
C4: C2 1.529, C5 1.527, C9 1.530, H18 1.087
C5: C4 1.527, O6 1.196, O7 1.348
O6: C5 1.196
O7: C5 1.348, C8 1.440
C8: O7 1.440, C9 1.527, H19 1.086, H20 1.087
C9: C4 1.530, C8 1.527, C10 1.482, H21 1.094
C10: C9 1.482, C11 1.354, O14 1.362
C11: C10 1.354, C12 1.434, H22 1.076
C12: C11 1.434, C13 1.351, H23 1.074
C13: C12 1.351, O14 1.364, H24 1.075
O14: C10 1.362, C13 1.364

Double bonds: C2=O3, C5=O6
Aromatic bonds: C10:C11, C10:O14, C11:C12, C12:C13, C13:O14

SMILES: CC(=O)[C@H]1C(=O)OC[C@H]1c1ccco1